Calculated forces (±0.009 eV/Å), one bond to hydrogen stretched or pressed. Atoms in the order of the SMILES, hydrogens last

molecule                        bond    relaxed length (Å)  length (Å)  force on H, away from its neighbour (eV/Å)  energy above the relaxed shape (eV)
C=C[C@H](S/C=C\B(O)O)[S@](C)=O  C3–H16  1.092               1.004       3.673                                       0.147